## Conformers (computed, isolated molecules, atoms numbered as in the SMILES, hydrogens last, ±0.1 kcal/mol)

### C#Cc1cc(CN)c(CO)cn1

{"conformer": "1", "shape": "C4-C5-C6-N7 110°; C5-C6-N7-H17 179°; C5-C8-C9-O10 75°; C8-C9-O10-H21 -57°; hydrogen bond O10-H···N7 1.94 Å", "delta_e_kcal_per_mol": 0.00}
{"conformer": "2", "shape": "C4-C5-C6-N7 99°; C5-C6-N7-H17 -58°; C5-C8-C9-O10 72°; C8-C9-O10-H21 61°; hydrogen bond N7-H···O10 2.24 Å", "delta_e_kcal_per_mol": 2.93}
{"conformer": "3", "shape": "C4-C5-C6-N7 91°; C5-C6-N7-H17 -59°; C5-C8-C9-O10 66°; C8-C9-O10-H21 -178°; hydrogen bond N7-H···O10 2.25 Å", "delta_e_kcal_per_mol": 3.31}
{"conformer": "4", "shape": "C4-C5-C6-N7 97°; C5-C6-N7-H17 69°; C5-C8-C9-O10 71°; C8-C9-O10-H21 57°; hydrogen bond N7-H···O10 2.21 Å", "delta_e_kcal_per_mol": 3.48}

### C#Cc1cc(CN)c(O)c([C@@H](N)N(C)c2cccn2C=C)c1

{"conformer": "1", "shape": "C4-C5-C6-N7 6°; C5-C6-N7-H27 71°; C5-C8-O9-H29 -170°; C8-C10-C11-N12 -32°; C10-C11-N12-H31 -70°; hydrogen bond O9-H···N12 1.78 Å", "delta_e_kcal_per_mol": 0.00}
{"conformer": "2", "shape": "C4-C5-C6-N7 136°; C5-C6-N7-H27 -68°; C5-C8-O9-H29 19°; C8-C10-C11-N12 98°; C10-C11-N12-H31 45°; hydrogen bond O9-H···N7 1.83 Å", "delta_e_kcal_per_mol": 0.02}
{"conformer": "3", "shape": "C4-C5-C6-N7 1°; C5-C6-N7-H27 -60°; C5-C8-O9-H29 -171°; C8-C10-C11-N12 -32°; C10-C11-N12-H31 173°; hydrogen bond O9-H···N12 1.78 Å", "delta_e_kcal_per_mol": 0.03}
{"conformer": "4", "shape": "C4-C5-C6-N7 135°; C5-C6-N7-H27 174°; C5-C8-O9-H29 19°; C8-C10-C11-N12 80°; C10-C11-N12-H31 -50°; hydrogen bond O9-H···N7 1.83 Å", "delta_e_kcal_per_mol": 1.05}
{"conformer": "5", "shape": "C4-C5-C6-N7 -135°; C5-C6-N7-H27 67°; C5-C8-O9-H29 -21°; C8-C10-C11-N12 145°; C10-C11-N12-H31 -56°; hydrogen bond O9-H···N7 1.83 Å", "delta_e_kcal_per_mol": 2.50}

### C#Cc1cc(CN)c2ccccc2c1

{"conformer": "1", "shape": "C4-C5-C6-N7 103°; C5-C6-N7-H19 56°", "delta_e_kcal_per_mol": 0.00}
{"conformer": "2", "shape": "C4-C5-C6-N7 0°; C5-C6-N7-H19 60°", "delta_e_kcal_per_mol": 0.32}
{"conformer": "3", "shape": "C4-C5-C6-N7 5°; C5-C6-N7-H19 -171°", "delta_e_kcal_per_mol": 0.54}

### C#Cc1cc(CN)cc(SCc2nc[nH]n2)c1N

{"conformer": "1", "shape": "C4-C5-C6-N7 130°; C5-C6-N7-H23 180°; C8-C9-S10-C11 84°; C9-S10-C11-C12 59°; S10-C11-C12-N13 75°", "delta_e_kcal_per_mol": 0.00}
{"conformer": "2", "shape": "C4-C5-C6-N7 52°; C5-C6-N7-H23 -179°; C8-C9-S10-C11 82°; C9-S10-C11-C12 55°; S10-C11-C12-N13 72°", "delta_e_kcal_per_mol": 0.06}
{"conformer": "3", "shape": "C4-C5-C6-N7 94°; C5-C6-N7-H23 -56°; C8-C9-S10-C11 -84°; C9-S10-C11-C12 -57°; S10-C11-C12-N13 -73°", "delta_e_kcal_per_mol": 0.07}
{"conformer": "4", "shape": "C4-C5-C6-N7 102°; C5-C6-N7-H23 60°; C8-C9-S10-C11 99°; C9-S10-C11-C12 -49°; S10-C11-C12-N13 -76°", "delta_e_kcal_per_mol": 0.08}
{"conformer": "5", "shape": "C4-C5-C6-N7 87°; C5-C6-N7-H23 -58°; C8-C9-S10-C11 83°; C9-S10-C11-C12 57°; S10-C11-C12-N13 74°", "delta_e_kcal_per_mol": 0.08}

### C#Cc1cc(CO)ccc1C(=O)OCF

{"conformer": "1", "shape": "C4-C5-C6-O7 31°; C5-C6-O7-H20 62°; C9-C10-C11-O12 -172°; C10-C11-O13-C14 -177°; C11-O13-C14-F15 84°", "delta_e_kcal_per_mol": 0.00}
{"conformer": "2", "shape": "C4-C5-C6-O7 -138°; C5-C6-O7-H20 60°; C9-C10-C11-O12 -17°; C10-C11-O13-C14 -179°; C11-O13-C14-F15 84°", "delta_e_kcal_per_mol": 0.05}
{"conformer": "3", "shape": "C4-C5-C6-O7 -147°; C5-C6-O7-H20 64°; C9-C10-C11-O12 -17°; C10-C11-O13-C14 178°; C11-O13-C14-F15 -83°", "delta_e_kcal_per_mol": 0.10}
{"conformer": "4", "shape": "C4-C5-C6-O7 -178°; C5-C6-O7-H20 -179°; C9-C10-C11-O12 -9°; C10-C11-O13-C14 179°; C11-O13-C14-F15 -83°", "delta_e_kcal_per_mol": 0.62}
{"conformer": "5", "shape": "C4-C5-C6-O7 176°; C5-C6-O7-H20 177°; C9-C10-C11-O12 -175°; C10-C11-O13-C14 -179°; C11-O13-C14-F15 178°", "delta_e_kcal_per_mol": 1.64}

### C#Cc1cc(COC)c(/C=N\O)c2nc(NO)c(O)c(SCF)c12

{"conformer": "1", "shape": "C4-C5-C6-O7 -35°; C5-C6-O7-C8 178°; C5-C9-C10-N11 58°; C10-N11-O12-H33 176°; N14-C15-N16-O17 -16°; hydrogen bond O17-H···N14 1.95 Å", "delta_e_kcal_per_mol": 0.00}
{"conformer": "2", "shape": "C4-C5-C6-O7 36°; C5-C6-O7-C8 74°; C5-C9-C10-N11 68°; C10-N11-O12-H33 177°; N14-C15-N16-O17 16°; hydrogen bond O17-H···N14 1.95 Å", "delta_e_kcal_per_mol": 0.14}
{"conformer": "3", "shape": "C4-C5-C6-O7 -36°; C5-C6-O7-C8 178°; C5-C9-C10-N11 58°; C10-N11-O12-H33 176°; N14-C15-N16-O17 -128°", "delta_e_kcal_per_mol": 2.43}
{"conformer": "4", "shape": "C4-C5-C6-O7 97°; C5-C6-O7-C8 175°; C5-C9-C10-N11 111°; C10-N11-O12-H33 -180°; N14-C15-N16-O17 -15°; hydrogen bond O17-H···N14 1.93 Å", "delta_e_kcal_per_mol": 2.81}
{"conformer": "5", "shape": "C4-C5-C6-O7 33°; C5-C6-O7-C8 74°; C5-C9-C10-N11 66°; C10-N11-O12-H33 176°; N14-C15-N16-O17 129°", "delta_e_kcal_per_mol": 2.99}